# Reaction energies (computed, gas phase, 298.15 K, machine-learned potential, ±0.6 kcal/mol)

reaction: type | reaction enthalpy (kcal/mol) | Gibbs energy of reaction (kcal/mol)
C=CCOC(=O)NCCC + hydrogen chloride (Cl) → CCCNC(=O)OCC(C)Cl: addition of hydrogen chloride to the C=C bond | -18.5 | -7.5
C=CCOC(=O)NCCC + bromine (BrBr) → CCCNC(=O)OCC(Br)CBr: addition of bromine to the C=C bond | -29.3 | -17.0
C=CCOC(=O)NCCC + hydrogen ([H][H]) → CCCNC(=O)OCCC: hydrogenation of the C=C bond | -31.5 | -22.9
C=CCOC(=O)NCCC + 1,3-butadiene (C=CC=C) → CCCNC(=O)OCC1CC=CCC1: Diels-Alder reaction with 1,3-butadiene | -40.8 | -25.9
C=CCOC(=O)NCCl + hydrogen chloride (Cl) → CC(Cl)COC(=O)NCCl: addition of hydrogen chloride to the C=C bond | -17.5 | -6.3
C=CCOC(=O)NCCl + chlorine (ClCl) → C=CC(Cl)OC(=O)NCCl + hydrogen chloride (Cl): chlorination of a saturated carbon | -28.8 | -27.8
C=CCOC(=O)NCCl + bromine (BrBr) → O=C(NCCl)OCC(Br)CBr: addition of bromine to the C=C bond | -28.5 | -16.7
C=CCOC(=O)NCCl + 1,3-butadiene (C=CC=C) → O=C(NCCl)OCC1CC=CCC1: Diels-Alder reaction with 1,3-butadiene | -41.0 | -25.8
C=CCOC(=O)NCF + methane (C) → propene (C=CC) + COC(=O)NCF: exchange of groups with methane | 3.7 | 1.5
C=CCOC(=O)NCF + 1,3-butadiene (C=CC=C) → O=C(NCF)OCC1CC=CCC1: Diels-Alder reaction with 1,3-butadiene | -40.7 | -25.6
C=CCOC(=O)NCF + methane (C) → ethylene (C=C) + CCOC(=O)NCF: exchange of groups with methane | 3.4 | 2.5
C=CCOC(=O)NCF + hydrogen ([H][H]) → CCCOC(=O)NCF: hydrogenation of the C=C bond | -30.5 | -21.9